**Conformers of O=C(Nc1c[nH]cn1)[C@H]1CCC[C@H]2C[C@H]3CCCC[C@]231, calculated (isolated molecules, atoms numbered as in the SMILES, hydrogens last, machine-learned potential, ±0.004 eV)**

conformer,shape,energy above the lowest (eV)
1,O1-C2-N3-C4 -4°; C2-N3-C4-C5 3°; O1-C2-C9-C10 -62°,0.000
2,O1-C2-N3-C4 -3°; C2-N3-C4-C5 2°; O1-C2-C9-C10 -67°,0.146
3,O1-C2-N3-C4 -4°; C2-N3-C4-C5 3°; O1-C2-C9-C10 -54°,0.192